Computed reaction enthalpies from bond strengths (isolated molecules, 298.15 K, bond dissociation enthalpies in kcal/mol, ±0.5 kcal/mol):

CSC1CCCC1F + chlorine (ClCl) -> hydrogen chloride (Cl) + FC1CCCC1SCCl
Broken: H-C in CSC1CCCC1F 93.5, Cl-Cl in chlorine (ClCl) 57.8
Formed: H-Cl in hydrogen chloride (Cl) 103.0, C-Cl in FC1CCCC1SCCl 75.5
ΔH = 151.3 - 178.5 = -27.2 kcal/mol

N#CC1CCCC1C=O + hydrogen fluoride (F) -> N#CC1CCCC1F + formaldehyde (C=O)
Broken: C-C in N#CC1CCCC1C=O 81.0, F-H in hydrogen fluoride (F) 136.3
Formed: C-F in N#CC1CCCC1F 112.4, C-H in formaldehyde (C=O) 88.1
ΔH = 217.3 - 200.5 = 16.8 kcal/mol